Reaction enthalpies from bond strengths (calculated, isolated molecules, 298.15 K, bond dissociation enthalpies in kJ/mol, machine-learned potential, ±2 kJ/mol)

CC=NN + hydrogen chloride, Cl → NCl + CC=N: ΔH 59 kJ/mol
  broken: N-N in CC=NN 257, Cl-H in hydrogen chloride, Cl 431
  formed: N-Cl in NCl 256, N-H in CC=N 373

CSCC1CO1 + hydrogen chloride, Cl → chlorooxirane, ClC1CO1 + dimethyl sulfide, CSC: ΔH 38 kJ/mol
  broken: C-C in CSCC1CO1 371, Cl-H in hydrogen chloride, Cl 431
  formed: C-Cl in chlorooxirane, ClC1CO1 373, C-H in dimethyl sulfide, CSC 391

CCCNCC(C)C + methane, C → ethane, CC + CCNCC(C)C: ΔH 10 kJ/mol
  broken: C-C in CCCNCC(C)C 374, C-H in methane, C 438
  formed: C-C in ethane, CC 377, C-H in CCNCC(C)C 425

COCOc1cccc(CN)c1 + hydrogen, [H][H] → NCc1cccc(O)c1 + dimethyl ether, COC: ΔH -45 kJ/mol
  broken: O-C in COCOc1cccc(CN)c1 287, H-H in hydrogen, [H][H] 435
  formed: O-H in NCc1cccc(O)c1 365, C-H in dimethyl ether, COC 402

COCC1C(=O)NC(=O)C1C#N + hydrogen sulfide, S → COCC1C(=O)NC(=O)C1S + hydrogen cyanide, C#N: ΔH 29 kJ/mol
  broken: C-C in COCC1C(=O)NC(=O)C1C#N 465, S-H in hydrogen sulfide, S 380
  formed: C-S in COCC1C(=O)NC(=O)C1S 288, C-H in hydrogen cyanide, C#N 528